Bonds broken and formed (computed, gas phase, 298.15 K, bond dissociation enthalpies in kJ/mol, ±2 kJ/mol):

COC1CCCCNC1 + hydrogen sulfide (S) -> methanethiol (CS) + OC1CCCCNC1
Broken: C-O in COC1CCCCNC1 347.6, S-H in hydrogen sulfide (S) 380.5
Formed: C-S in methanethiol (CS) 311.1, O-H in OC1CCCCNC1 450.2
ΔH = 728.1 - 761.3 = -33.2 kJ/mol